Conformers, computed (gas phase, atoms numbered as in the SMILES, hydrogens last, ±0.1 kcal/mol):

C#C[C@@H](C)CCC(=O)O:

conformer: shape, ΔE (kcal/mol)
- 1: C2-C3-C5-C6 60°; C3-C5-C6-C7 70°; C5-C6-C7-O8 7°; C6-C7-O9-H19 -179°, 0.00
- 2: C2-C3-C5-C6 60°; C3-C5-C6-C7 179°; C5-C6-C7-O8 2°; C6-C7-O9-H19 -180°, 0.66
- 3: C2-C3-C5-C6 -61°; C3-C5-C6-C7 177°; C5-C6-C7-O8 1°; C6-C7-O9-H19 -180°, 1.33
- 4: C2-C3-C5-C6 -64°; C3-C5-C6-C7 -86°; C5-C6-C7-O8 -22°; C6-C7-O9-H19 177°, 1.58
- 5: C2-C3-C5-C6 61°; C3-C5-C6-C7 62°; C5-C6-C7-O8 -140°; C6-C7-O9-H19 178°, 1.59

COc1ccc([C@@H](C=O)/C=C/C(N)=O)cc1:

- 1: C1-O2-C3-C4 -180°; C5-C6-C7-C8 131°; C6-C7-C8-O9 122°; C6-C7-C10-C11 7°; C10-C11-C12-N13 176°, 0.00
- 2: C1-O2-C3-C4 0°; C5-C6-C7-C8 -125°; C6-C7-C8-O9 -111°; C6-C7-C10-C11 119°; C10-C11-C12-N13 -178°, 0.14
- 3: C1-O2-C3-C4 1°; C5-C6-C7-C8 129°; C6-C7-C8-O9 126°; C6-C7-C10-C11 10°; C10-C11-C12-N13 25°, 0.20
- 4: C1-O2-C3-C4 179°; C5-C6-C7-C8 127°; C6-C7-C8-O9 125°; C6-C7-C10-C11 10°; C10-C11-C12-N13 24°, 0.22
- 5: C1-O2-C3-C4 179°; C5-C6-C7-C8 131°; C6-C7-C8-O9 115°; C6-C7-C10-C11 114°; C10-C11-C12-N13 -24°, 0.62

COC(=O)C[C@@H](O)c1ccc(F)cc1:

- 1: C1-O2-C3-O4 -1°; O2-C3-C5-C6 168°; C3-C5-C6-O7 61°; C5-C6-O7-H21 -60°; C5-C6-C8-C9 79°; hydrogen bond O7-H···O4 2.04 Å, 0.00
- 2: C1-O2-C3-O4 0°; O2-C3-C5-C6 -135°; C3-C5-C6-O7 -64°; C5-C6-O7-H21 44°; C5-C6-C8-C9 70°; hydrogen bond O7-H···O4 1.97 Å, 0.75
- 3: C1-O2-C3-O4 0°; O2-C3-C5-C6 -141°; C3-C5-C6-O7 -65°; C5-C6-O7-H21 49°; C5-C6-C8-C9 56°; hydrogen bond O7-H···O4 1.99 Å, 0.83
- 4: C1-O2-C3-O4 -1°; O2-C3-C5-C6 153°; C3-C5-C6-O7 171°; C5-C6-O7-H21 178°; C5-C6-C8-C9 102°, 1.73
- 5: C1-O2-C3-O4 0°; O2-C3-C5-C6 136°; C3-C5-C6-O7 175°; C5-C6-O7-H21 178°; C5-C6-C8-C9 99°, 1.80

C=CO[C@@H](/C=C/c1ccncc1)SC:

- 1: C1-C2-O3-C4 4°; C2-O3-C4-C5 161°; O3-C4-C5-C6 6°; C5-C6-C7-C8 164°; O3-C4-S13-C14 -61°, 0.00
- 2: C1-C2-O3-C4 171°; C2-O3-C4-C5 171°; O3-C4-C5-C6 7°; C5-C6-C7-C8 163°; O3-C4-S13-C14 -59°, 0.11
- 3: C1-C2-O3-C4 174°; C2-O3-C4-C5 170°; O3-C4-C5-C6 8°; C5-C6-C7-C8 3°; O3-C4-S13-C14 -61°, 0.16
- 4: C1-C2-O3-C4 -8°; C2-O3-C4-C5 82°; O3-C4-C5-C6 9°; C5-C6-C7-C8 166°; O3-C4-S13-C14 -65°, 0.82
- 5: C1-C2-O3-C4 -10°; C2-O3-C4-C5 84°; O3-C4-C5-C6 8°; C5-C6-C7-C8 165°; O3-C4-S13-C14 68°, 1.08

C=CO[C@@H](/C=C\c1ccncc1)SC:

- 1: C1-C2-O3-C4 -3°; C2-O3-C4-C5 81°; O3-C4-C5-C6 -135°; C5-C6-C7-C8 -41°; O3-C4-S13-C14 65°, 0.00
- 2: C1-C2-O3-C4 0°; C2-O3-C4-C5 79°; O3-C4-C5-C6 -136°; C5-C6-C7-C8 -41°; O3-C4-S13-C14 -69°, 1.23
- 3: C1-C2-O3-C4 162°; C2-O3-C4-C5 -63°; O3-C4-C5-C6 -131°; C5-C6-C7-C8 -38°; O3-C4-S13-C14 58°, 1.35
- 4: C1-C2-O3-C4 -172°; C2-O3-C4-C5 77°; O3-C4-C5-C6 -135°; C5-C6-C7-C8 142°; O3-C4-S13-C14 62°, 1.63
- 5: C1-C2-O3-C4 -4°; C2-O3-C4-C5 75°; O3-C4-C5-C6 22°; C5-C6-C7-C8 -138°; O3-C4-S13-C14 67°, 2.38

COc1cc(N)c(/C(=N/O)S(=O)(=O)NC(F)F)c(C(N)=O)c1:

- 1: C1-O2-C3-C4 179°; C4-C5-N6-H27 -150°; C5-C7-C8-N9 104°; C8-N9-O10-H29 -6°; C7-C8-S11-O12 -160°; hydrogen bond N6-H···O13 2.12 Å; hydrogen bond O10-H···O12 1.75 Å; hydrogen bond N14-H···O21 1.88 Å, 0.00
- 2: C1-O2-C3-C4 180°; C4-C5-N6-H27 -31°; C5-C7-C8-N9 58°; C8-N9-O10-H29 -173°; C7-C8-S11-O12 120°; hydrogen bond N14-H···O21 2.01 Å, 1.21
- 3: C1-O2-C3-C4 180°; C4-C5-N6-H27 149°; C5-C7-C8-N9 82°; C8-N9-O10-H29 15°; C7-C8-S11-O12 12°; hydrogen bond O10-H···O13 1.79 Å; hydrogen bond N14-H···O21 1.84 Å, 4.62
- 4: C1-O2-C3-C4 -177°; C4-C5-N6-H27 -19°; C5-C7-C8-N9 -105°; C8-N9-O10-H29 -178°; C7-C8-S11-O12 106°; hydrogen bond N20-H···N9 2.22 Å, 5.54
- 5: C1-O2-C3-C4 -179°; C4-C5-N6-H27 -14°; C5-C7-C8-N9 115°; C8-N9-O10-H29 -177°; C7-C8-S11-O12 37°; hydrogen bond N6-H···O12 2.11 Å; hydrogen bond N14-H···O10 2.13 Å; hydrogen bond N20-H···O13 2.07 Å, 7.68